Computed positions (Å), relaxed molecules. Atoms in no particular order

atom x y z
H1 2.284 1.081 1.843
O2 -1.909 -2.407 -4.298
C3 1.999 0.295 -0.050
C4 -0.184 -1.196 -3.367
C5 1.211 -0.211 -1.187
C6 -0.274 -0.795 2.972
H7 -1.771 1.025 4.357
C8 0.960 -0.448 -3.589
C9 0.149 1.150 1.466
C10 -0.652 1.817 0.627
H11 -1.530 -2.083 -1.964
H12 1.287 -0.256 -4.599
H13 3.074 0.222 -0.168
H14 -1.068 -1.204 2.345
H15 -0.284 -1.196 -0.004
C16 -0.645 -1.479 -2.090
H17 -0.467 -1.102 4.000
H18 -1.661 2.090 0.898
N19 -0.924 -1.719 -4.521
H20 0.671 -1.235 2.655
H21 -1.577 2.404 3.271
C22 1.658 0.032 -2.490
C23 -1.577 1.315 3.325
H24 -2.402 0.943 2.716
H25 -0.304 2.108 -0.354
H26 0.535 1.096 3.533
C27 -0.251 0.731 2.862
H28 2.560 0.609 -2.643
C29 0.057 -0.982 -1.005
O30 -0.512 -1.434 -5.636
C31 1.541 0.829 1.093

Bonds of each atom but hydrogen, with their lengths:
O2: N19 1.222
C3: C5 1.473, H13 1.084, C31 1.342
C4: C8 1.385, C16 1.387, N19 1.467
C5: C3 1.473, C22 1.399, C29 1.400
C6: H14 1.091, H17 1.090, H20 1.090, C27 1.530
C8: C4 1.385, H12 1.079, C22 1.388
C9: C10 1.338, C27 1.511, C31 1.476
C10: C9 1.338, H18 1.080, H25 1.081
C16: C4 1.387, H11 1.079, C29 1.385
N19: O2 1.222, C4 1.467, O30 1.222
C22: C5 1.399, C8 1.388, H28 1.082
C23: H7 1.089, H21 1.090, H24 1.091, C27 1.521
C27: C6 1.530, C9 1.511, C23 1.521, H26 1.096
C29: C5 1.400, H15 1.079, C16 1.385
O30: N19 1.222
C31: H1 1.085, C3 1.342, C9 1.476

Double bonds: O2=N19, C3=C31, C9=C10
Aromatic bonds: C4:C8, C4:C16, C5:C22, C5:C29, C8:C22, C16:C29

SMILES: C=C(/C=C\c1ccc([N+](=O)[O-])cc1)C(C)C

Atoms in the order of the SMILES: C10, C9, C31, C3, C5, C29, C16, C4, N19, O2, O30, C8, C22, C27, C23, C6

atom x y z
H1 -0.331 -0.493 2.383
H2 -3.302 -0.445 -1.382
H3 1.256 1.358 1.880
O4 3.132 -0.877 -1.241
C5 -0.753 0.487 2.220
B6 -1.399 -0.529 -1.119
C7 0.203 1.592 1.878
H8 -1.529 1.626 0.523
O9 1.317 -1.775 -2.155
H10 -0.032 2.588 2.222
C11 -0.678 1.025 0.806
C12 1.798 -0.995 -1.357
C13 -0.207 0.111 -0.270
H14 -0.364 -1.746 -2.209
C15 1.119 -0.094 -0.415
O16 -1.290 -1.485 -2.058
H17 -1.633 0.718 2.800
O18 -2.636 -0.026 -0.832
H19 3.514 -1.494 -1.878
H20 1.815 0.454 0.204

Bonds of each atom but hydrogen, with their lengths:
O4: C12 1.344, H19 0.966
C5: H1 1.079, C7 1.501, C11 1.515, H17 1.079
B6: C13 1.597, O16 1.344, O18 1.366
C7: H3 1.079, C5 1.501, H10 1.080, C11 1.499
O9: C12 1.215
C11: C5 1.515, C7 1.499, H8 1.080, C13 1.488
C12: O4 1.344, O9 1.215, C15 1.470
C13: B6 1.597, C11 1.488, C15 1.350
C15: C12 1.470, C13 1.350, H20 1.081
O16: B6 1.344, H14 0.974
O18: H2 0.960, B6 1.366

Double bonds: O9=C12, C13=C15

SMILES: O=C(O)/C=C(\B(O)O)C1CC1

Atoms in the order of the SMILES: O9, C12, O4, C15, C13, B6, O16, O18, C11, C5, C7

atom x y z
H1 0.708 -0.009 -2.095
H2 -2.214 -3.214 -0.135
C3 -1.105 -1.529 -0.820
C4 1.336 2.069 1.879
H5 -0.026 2.706 0.349
H6 -1.760 0.484 -0.378
H7 -2.271 -1.792 0.927
Cl8 -2.236 0.049 -2.625
H9 -0.031 1.583 -1.880
H10 -3.215 -1.796 -0.560
H11 1.173 2.940 2.502
H12 2.002 -1.030 -0.200
N13 2.207 1.171 2.345
C14 2.422 0.096 1.584
O15 -0.119 -2.160 -1.120
C16 0.886 0.807 -0.113
H17 3.132 -0.624 1.970
C18 0.141 0.617 -1.408
C19 -1.205 -0.039 -1.155
C20 -2.282 -2.131 -0.110
C21 1.794 -0.133 0.364
C22 0.660 1.934 0.674

Bonds of each atom but hydrogen, with their lengths:
C3: O15 1.208, C19 1.530, C20 1.501
C4: H11 1.083, N13 1.335, C22 1.388
Cl8: C19 1.798
N13: C4 1.335, C14 1.335
C14: N13 1.335, H17 1.082, C21 1.391
O15: C3 1.208
C16: C18 1.506, C21 1.391, C22 1.393
C18: H1 1.089, H9 1.089, C16 1.506, C19 1.519
C19: C3 1.530, H6 1.089, Cl8 1.798, C18 1.519
C20: H2 1.085, C3 1.501, H7 1.091, H10 1.089
C21: H12 1.080, C14 1.391, C16 1.391
C22: C4 1.388, H5 1.083, C16 1.393

Double bond: C3=O15
Aromatic bonds: C4:N13, C4:C22, N13:C14, C14:C21, C16:C21, C16:C22

SMILES: CC(=O)[C@H](Cl)Cc1ccncc1

Atoms in the order of the SMILES: C20, C3, O15, C19, Cl8, C18, C16, C22, C4, N13, C14, C21

atom x y z
C1 -0.229 0.733 -1.543
C2 -0.712 1.305 -0.367
H3 1.180 0.105 3.023
C4 -0.712 1.205 -2.884
H5 -1.423 2.119 -0.424
C6 0.628 -0.194 0.972
C7 -1.018 -1.992 2.567
O8 -2.091 -2.411 2.360
C9 -0.290 0.849 0.876
H10 1.833 -1.577 -0.139
H11 -1.581 0.628 -3.206
N12 0.086 -1.639 2.897
H13 -0.674 1.310 1.778
H14 -1.006 2.252 -2.849
C15 1.116 -0.768 -0.199
H16 2.000 -1.238 2.243
C17 1.048 -0.715 2.317
H18 0.059 1.091 -3.643
C19 0.694 -0.306 -1.441
H20 1.090 -0.758 -2.341

Bonds of each atom but hydrogen, with their lengths:
C1: C2 1.394, C4 1.501, C19 1.394
C2: C1 1.394, H5 1.082, C9 1.390
C4: C1 1.501, H11 1.092, H14 1.088, H18 1.088
C6: C9 1.393, C15 1.392, C17 1.502
C7: O8 1.170, N12 1.205
O8: C7 1.170
C9: C2 1.390, C6 1.393, H13 1.083
N12: C7 1.205, C17 1.455
C15: C6 1.392, H10 1.083, C19 1.391
C17: H3 1.090, C6 1.502, N12 1.455, H16 1.089
C19: C1 1.394, C15 1.391, H20 1.082

Double bonds: C7=O8, C7=N12
Aromatic bonds: C1:C2, C1:C19, C2:C9, C6:C9, C6:C15, C15:C19

SMILES: Cc1ccc(CN=C=O)cc1

Atoms in the order of the SMILES: C4, C1, C19, C15, C6, C17, N12, C7, O8, C9, C2